## Computed electron affinities of radicals (gas phase, 298.15 K, ±0.7 kcal/mol)

{"radical": "COC(=O)[C]1CCC(NS(=O)(=O)C2CSc3c(C)coc3C2)CC1", "anion": "COC(=O)[C-]1CCC(NS(=O)(=O)C2CSc3c(C)coc3C2)CC1", "electron_affinity_kcal_per_mol": 43.8}
{"radical": "COC(=O)C1CCC([N]S(=O)(=O)C2CSc3c(C)coc3C2)CC1", "anion": "COC(=O)C1CCC([N-]S(=O)(=O)C2CSc3c(C)coc3C2)CC1", "electron_affinity_kcal_per_mol": 77.5}
{"radical": "COC(=O)C1CCC(NS(=O)(=O)[C]2CSc3c(C)coc3C2)CC1", "anion": "COC(=O)C1CCC(NS(=O)(=O)[C-]2CSc3c(C)coc3C2)CC1", "electron_affinity_kcal_per_mol": 55.5}
{"radical": "COC(=O)[C]1CCCC(C(CCO)Cc2nnon2)C1", "anion": "COC(=O)[C-]1CCCC(C(CCO)Cc2nnon2)C1", "electron_affinity_kcal_per_mol": 40.9}
{"radical": "COC(=O)C1CCCC(C(CC[O])Cc2nnon2)C1", "anion": "COC(=O)C1CCCC(C(CC[O-])Cc2nnon2)C1", "electron_affinity_kcal_per_mol": 57.9}
{"radical": "COC(=O)[C]1CCCCCC(N(C)C)N1", "anion": "COC(=O)[C-]1CCCCCC(N(C)C)N1", "electron_affinity_kcal_per_mol": 21.5}
{"radical": "COC(=O)C1CCCCCC(N(C)C)[N]1", "anion": "COC(=O)C1CCCCCC(N(C)C)[N-]1", "electron_affinity_kcal_per_mol": 34.2}
{"radical": "COC(=O)[C]1CCCOC1N(C)c1ccccc1", "anion": "COC(=O)[C-]1CCCOC1N(C)c1ccccc1", "electron_affinity_kcal_per_mol": 46.0}